# Geometry and vibrations (computed, isolated molecules, Å, at the energy minimum)

## O=C(NCF)OCc1ccccc1, C9H10FNO2

Frequencies (harmonic, cm-1): 21, 34, 67, 87, 102, 165, 211, 279, 315, 386, 411, 438, 500, 530, 585, 624, 630, 694, 711, 770, 793, 839, 863, 902, 943, 993, 1002, 1010, 1014, 1020, 1024, 1051, 1110, 1152, 1174, 1200, 1216, 1247, 1264, 1293, 1324, 1341, 1369, 1406, 1439, 1491, 1497, 1510, 1535, 1556, 1635, 1656, 1806, 3092, 3104, 3152, 3173, 3177, 3184, 3194, 3202, 3210, 3651
Zero-point energy: 481 kJ/mol
Entropy at 298.15 K (vibrations below 60 cm^-1 counted as 60): 455.7 J/(mol K)
Rotational constants (GHz): 1.506, 0.406, 0.372

23
O=C(NCF)OCc1ccccc1 C9H10FNO2
O -0.3555 -2.0749 0.9189
C -1.2379 -1.5431 0.2928
N -2.5507 -1.4856 0.6827
C -2.9226 -1.8401 1.9963
F -2.7916 -0.7680 2.8715
O -1.1015 -0.9566 -0.9084
C 0.2459 -0.9278 -1.4302
C 0.9792 0.2984 -0.9764
C 1.7299 0.2837 0.1988
C 2.3890 1.4326 0.6212
C 2.3033 2.6025 -0.1264
C 1.5571 2.6228 -1.2997
C 0.8984 1.4739 -1.7210
H -3.1534 -0.8883 0.1452
H -3.9671 -2.1364 2.0190
H -2.2692 -2.6315 2.3471
H 0.1142 -0.9253 -2.5087
H 0.7572 -1.8352 -1.1203
H 1.7815 -0.6258 0.7812
H 2.9676 1.4147 1.5338
H 2.8179 3.4942 0.2028
H 1.4902 3.5288 -1.8852
H 0.3183 1.4871 -2.6350

## CC(C)[C@@H]1C(=O)N[C@@H]1N(C)C, C8H16N2O

Frequencies (harmonic, cm-1): 62, 84, 99, 144, 154, 218, 240, 250, 263, 272, 310, 353, 358, 380, 427, 444, 503, 551, 600, 714, 773, 816, 898, 929, 939, 952, 980, 1003, 1058, 1069, 1103, 1120, 1124, 1148, 1191, 1198, 1209, 1218, 1236, 1307, 1310, 1326, 1360, 1369, 1392, 1401, 1405, 1423, 1440, 1472, 1495, 1499, 1502, 1502, 1510, 1513, 1519, 1524, 1850, 2914, 2935, 2944, 3030, 3036, 3039, 3082, 3087, 3087, 3105, 3107, 3114, 3134, 3136, 3143, 3603
Zero-point energy: 628 kJ/mol
Entropy at 298.15 K (vibrations below 60 cm^-1 counted as 60): 449.2 J/(mol K)
Rotational constants (GHz): 1.548, 0.889, 0.687

27
CC(C)[C@@H]1C(=O)N[C@@H]1N(C)C C8H16N2O
C -1.1014 0.5255 -2.7625
C -0.2112 0.3061 -1.5417
C 0.6135 1.5582 -1.2599
C -1.0959 -0.1055 -0.3642
C -1.7287 1.0602 0.4085
O -2.5480 1.9089 0.1780
N -0.9996 0.7661 1.5398
C -0.4706 -0.4892 1.0138
N 0.9635 -0.6346 1.0937
C 1.4194 -0.4644 2.4636
C 1.3271 -1.9584 0.6136
H -0.5057 0.8421 -3.6183
H -1.8393 1.3014 -2.5549
H -1.6352 -0.3851 -3.0363
H 0.4754 -0.5170 -1.7547
H 1.2501 1.7823 -2.1158
H 1.2421 1.4263 -0.3833
H -0.0412 2.4162 -1.0984
H -1.8483 -0.8257 -0.6865
H -1.2222 1.0148 2.4906
H -0.9712 -1.3628 1.4654
H 1.2031 0.5466 2.8012
H 0.9475 -1.1827 3.1532
H 2.4968 -0.6133 2.5021
H 0.9132 -2.7558 1.2504
H 0.9562 -2.1051 -0.3986
H 2.4107 -2.0553 0.6012

## CC(=O)N[C@@]1(/C=N/O)C[C@@H]1/C=N\O, C7H11N3O3

Frequencies (harmonic, cm-1): 38, 41, 65, 85, 92, 146, 158, 182, 216, 267, 309, 333, 381, 389, 400, 480, 494, 514, 542, 602, 626, 657, 744, 769, 819, 850, 873, 930, 938, 973, 982, 990, 1015, 1040, 1052, 1062, 1074, 1110, 1148, 1255, 1287, 1300, 1328, 1353, 1404, 1408, 1454, 1460, 1478, 1489, 1495, 1541, 1646, 1696, 1748, 3060, 3139, 3141, 3145, 3161, 3163, 3171, 3244, 3483, 3622, 3846
Zero-point energy: 496 kJ/mol
Entropy at 298.15 K (vibrations below 60 cm^-1 counted as 60): 486.7 J/(mol K)
Rotational constants (GHz): 0.860, 0.700, 0.574

24
CC(=O)N[C@@]1(/C=N/O)C[C@@H]1/C=N\O C7H11N3O3
C -0.8756 -3.1104 0.4850
C -0.2529 -1.8280 0.0074
O 0.0783 -1.6681 -1.1562
N -0.0636 -0.8674 0.9580
C 0.2544 0.4714 0.5798
C -0.8812 1.3030 0.1282
N -2.0623 0.8401 0.2296
O -2.9969 1.7746 -0.2263
C 1.3705 1.1361 1.3520
C 1.6217 0.6749 -0.0481
C 1.8184 1.6940 -1.1110
N 1.3635 1.6650 -2.3081
O 0.6039 0.5900 -2.6766
H -0.8885 -3.1966 1.5688
H -1.8980 -3.1452 0.1125
H -0.3315 -3.9457 0.0544
H -0.5600 -0.9854 1.8250
H -0.6920 2.2924 -0.2791
H -3.8255 1.2964 -0.1545
H 1.7962 0.5699 2.1657
H 1.2821 2.2012 1.5130
H 2.1783 -0.2466 -0.1607
H 2.4127 2.5716 -0.8885
H 0.5480 -0.0874 -1.9704

## CC(=O)N[C@@]1(/C=N/O)C[C@H]1/C=N\O, C7H11N3O3

Frequencies (harmonic, cm-1): 30, 47, 52, 60, 85, 112, 123, 150, 188, 248, 298, 352, 362, 376, 395, 452, 477, 504, 520, 544, 594, 651, 678, 744, 817, 827, 887, 911, 926, 963, 978, 988, 997, 1051, 1061, 1063, 1073, 1107, 1147, 1259, 1278, 1283, 1325, 1339, 1366, 1404, 1411, 1454, 1480, 1491, 1494, 1531, 1694, 1702, 1752, 3058, 3135, 3139, 3150, 3154, 3172, 3178, 3251, 3618, 3835, 3844
Zero-point energy: 494 kJ/mol
Entropy at 298.15 K (vibrations below 60 cm^-1 counted as 60): 502.0 J/(mol K)
Rotational constants (GHz): 0.780, 0.699, 0.471

24
CC(=O)N[C@@]1(/C=N/O)C[C@H]1/C=N\O C7H11N3O3
C -2.8281 0.3881 1.6507
C -1.3463 0.6154 1.4842
O -0.6959 1.2843 2.2656
N -0.7850 0.0186 0.3932
C 0.5862 0.2137 0.0523
C 0.8936 1.5265 -0.5626
N 1.7979 1.6247 -1.4516
O 1.9597 2.9602 -1.8452
C 1.6192 -0.4039 0.9616
C 1.3555 -1.0035 -0.3869
C 0.6694 -2.3137 -0.4724
N -0.2480 -2.6410 -1.2977
O -0.5895 -1.5546 -2.1270
H -3.3453 1.3267 1.4609
H -3.2183 -0.3766 0.9829
H -3.0197 0.1048 2.6819
H -1.3692 -0.4194 -0.2994
H 0.3508 2.3976 -0.2047
H 2.6400 2.8974 -2.5188
H 1.2329 -0.9198 1.8283
H 2.5321 0.1525 1.1052
H 2.0772 -0.8089 -1.1693
H 0.9532 -3.1156 0.1978
H -1.2223 -1.9535 -2.7289